Conformers of N#Cc1ccc(CC(=N)C(F)F)cc1, computed (isolated molecules, atoms numbered as in the SMILES, hydrogens last, from a machine-learned potential, ±0.4 kJ/mol)

| conformer | shape | ΔE (kJ/mol) |
| --- | --- | --- |
| 1 | C5-C6-C7-C8 -89°; C6-C7-C8-N9 0°; C7-C8-C10-F11 -59° | 0.00 |
| 2 | C5-C6-C7-C8 -110°; C6-C7-C8-N9 -113°; C7-C8-C10-F11 56° | 4.63 |
| 3 | C5-C6-C7-C8 -108°; C6-C7-C8-N9 -98°; C7-C8-C10-F11 59° | 9.51 |